Computed isomers (gas phase, 298.15 K):

C6H3ClS (±1.5 kJ/mol):

isomer,ΔH relative to the lowest isomer listed (kJ/mol)
C#Cc1cscc1Cl,0
C#Cc1ccc(Cl)s1,9

C10H10N2O3 (±3 kJ/mol):

isomer,ΔH relative to the lowest isomer listed (kJ/mol)
O=C1C[C@@H](c2ccccc2)CN1[N+](=O)[O-],99
O=C1CC[C@@H](c2ccc([N+](=O)[O-])cc2)N1,0
O=C1C[C@@H]([N+](=O)[O-])CN1c1ccccc1,18
O=C1N[C@@H](Cc2ccccc2)[C@@H]1[N+](=O)[O-],91

C10H18N2O2 (±1 kJ/mol):

isomer,ΔH relative to the lowest isomer listed (kJ/mol)
CC(=O)N[C@@H]1CCCC[C@H]1NC(C)=O,0
CC(=O)N[C@H]1CCCC[C@H]1NC(C)=O,6

C8H15NO2 (±0.9 kJ/mol):

isomer,ΔH relative to the lowest isomer listed (kJ/mol)
COC(=O)[C@@H]1CNC[C@H](C)C1,0
COC(=O)[C@@H]1CNC[C@@H](C)C1,0

C8H15O2P (±0.9 kJ/mol):

isomer,ΔH relative to the lowest isomer listed (kJ/mol)
CC[C@@H](O)/C=C\C(=O)P(C)C,4
CC[C@@H](O)/C=C/C(=O)P(C)C,0

C9H9NOS (±0.9 kJ/mol):

isomer,ΔH relative to the lowest isomer listed (kJ/mol)
N#C[C@@H](C[C@H]1CO1)c1cccs1,1
N#C[C@@H](C[C@@H]1CO1)c1cccs1,0

C13H10O3 (±1.1 kJ/mol):

isomer,ΔH relative to the lowest isomer listed (kJ/mol)
O=C(O)c1cccc(/C=C\c2ccco2)c1,17
O=C(O)c1cccc(/C=C/c2ccco2)c1,0

C6H7FO2 (±0.8 kJ/mol):

isomer,ΔH relative to the lowest isomer listed (kJ/mol)
O=C(/C=C/[C@@H]1CO1)CF,0
O=C(/C=C\[C@@H]1CO1)CF,5